Conformers (calculated, gas phase, atoms numbered as in the SMILES, hydrogens last, machine-learned potential, ±0.1 kcal/mol)

C/N=C/COC(C)=O

conformer: shape | energy above the lowest (kcal/mol)
1: N2-C3-C4-O5 -128°; C3-C4-O5-C6 -80°; C4-O5-C6-C7 -178° | 0.00
2: N2-C3-C4-O5 -2°; C3-C4-O5-C6 76°; C4-O5-C6-C7 -172° | 0.18
3: N2-C3-C4-O5 -132°; C3-C4-O5-C6 -173°; C4-O5-C6-C7 -179° | 0.36
4: N2-C3-C4-O5 -1°; C3-C4-O5-C6 -179°; C4-O5-C6-C7 180° | 4.17

C/N=C\COC(F)(F)F

1: N2-C3-C4-O5 178°; C3-C4-O5-C6 -178°; C4-O5-C6-F7 -179° | 0.00
2: N2-C3-C4-O5 178°; C3-C4-O5-C6 94°; C4-O5-C6-F7 65° | 0.79
3: N2-C3-C4-O5 -60°; C3-C4-O5-C6 -87°; C4-O5-C6-F7 -66° | 1.78

C/N=C/COc1ccccc1

1: N2-C3-C4-O5 -138°; C3-C4-O5-C6 75°; C4-O5-C6-C7 179° | 0.00
2: N2-C3-C4-O5 -141°; C3-C4-O5-C6 -176°; C4-O5-C6-C7 176° | 0.43
3: N2-C3-C4-O5 -135°; C3-C4-O5-C6 -79°; C4-O5-C6-C7 179° | 1.48

C/N=C\COc1ccccc1

1: N2-C3-C4-O5 -179°; C3-C4-O5-C6 -179°; C4-O5-C6-C7 0° | 0.00
2: N2-C3-C4-O5 -174°; C3-C4-O5-C6 73°; C4-O5-C6-C7 178° | 0.30
3: N2-C3-C4-O5 48°; C3-C4-O5-C6 66°; C4-O5-C6-C7 -176° | 1.34
4: N2-C3-C4-O5 62°; C3-C4-O5-C6 -177°; C4-O5-C6-C7 -4° | 1.38

C/N=C/CS

1: N2-C3-C4-S5 -115°; C3-C4-S5-H12 62° | 0.00
2: N2-C3-C4-S5 -118°; C3-C4-S5-H12 -74° | 1.15
3: N2-C3-C4-S5 -117°; C3-C4-S5-H12 -157° | 1.82

C/N=C/C[SiH3]

1: N2-C3-C4-Si5 0° | 0.00
2: N2-C3-C4-Si5 -102° | 0.43